Computed bonds broken and formed (isolated molecules, 298.15 K, bond dissociation enthalpies in kcal/mol, machine-learned potential, ±0.6 kcal/mol):

CC(=O)OC(=N)CC(=O)O + water, O -> CC(=O)OC(=N)CO + formic acid, O=CO
Broken: C-C in CC(=O)OC(=N)CC(=O)O 85.5, O-H in water, O 118.6
Formed: C-O in CC(=O)OC(=N)CO 88.7, C-H in formic acid, O=CO 98.4
ΔH = 204.1 - 187.1 = 17.0 kcal/mol

Nc1cccc(NCC2CCCCC2)c1 + hydrogen bromide, Br -> NBr + c1ccc(NCC2CCCCC2)cc1
Broken: N-C in Nc1cccc(NCC2CCCCC2)c1 103.8, Br-H in hydrogen bromide, Br 87.2
Formed: N-Br in NBr 52.1, C-H in c1ccc(NCC2CCCCC2)cc1 112.2
ΔH = 191.0 - 164.3 = 26.7 kcal/mol

O=[N+]([O-])C=CC1CCC1 + water, O -> hydroxycyclobutane, OC1CCC1 + C=C[N+](=O)[O-]
Broken: C-C in O=[N+]([O-])C=CC1CCC1 106.3, O-H in water, O 118.6
Formed: C-O in hydroxycyclobutane, OC1CCC1 97.7, C-H in C=C[N+](=O)[O-] 113.9
ΔH = 224.9 - 211.6 = 13.3 kcal/mol

Cc1ccc(C(=C=O)CCF)cc1 + hydrogen bromide, Br -> bromomethane, CBr + O=C=C(CCF)c1ccccc1
Broken: C-C in Cc1ccc(C(=C=O)CCF)cc1 103.8, Br-H in hydrogen bromide, Br 87.2
Formed: C-Br in bromomethane, CBr 70.2, C-H in O=C=C(CCF)c1ccccc1 113.4
ΔH = 191.0 - 183.6 = 7.4 kcal/mol

CC#CCCCOc1ccccc1 + hydrogen, [H][H] -> anisole, COc1ccccc1 + CC#CCC
Broken: C-C in CC#CCCCOc1ccccc1 89.6, H-H in hydrogen, [H][H] 104.1
Formed: C-H in anisole, COc1ccccc1 97.5, C-H in CC#CCC 102.2
ΔH = 193.7 - 199.7 = -6.0 kcal/mol

C=CC=CC=CCc1ccccc1 + hydrogen peroxide, OO -> C=CC=CC=CCO + phenol, Oc1ccccc1
Broken: C-C in C=CC=CC=CCc1ccccc1 80.2, O-O in hydrogen peroxide, OO 50.1
Formed: C-O in C=CC=CC=CCO 71.2, C-O in phenol, Oc1ccccc1 111.3
ΔH = 130.3 - 182.5 = -52.2 kcal/mol

CC(=O)OCC(=O)CC(F)(F)F + hydrogen peroxide, OO -> O=C(COO)CC(F)(F)F + acetic acid, CC(=O)O
Broken: O-C in CC(=O)OCC(=O)CC(F)(F)F 100.3, O-O in hydrogen peroxide, OO 50.1
Formed: O-O in O=C(COO)CC(F)(F)F 45.1, C-O in acetic acid, CC(=O)O 109.3
ΔH = 150.4 - 154.4 = -4.0 kcal/mol